## Reaction enthalpies from bond strengths (computed, isolated molecules, 298.15 K, bond dissociation enthalpies in kJ/mol, ±1.9 kJ/mol)

FC(F)C=CS + S (hydrogen sulfide) -> SC=CS + FCF
Broken: C-C in FC(F)C=CS 439.5, S-H in S (hydrogen sulfide) 380.5
Formed: C-S in SC=CS 366.3, C-H in FCF 425.1
ΔH = 820.0 - 791.4 = 28.6 kJ/mol

SC=Cc1ccco1 + [H][H] (hydrogen) -> c1ccoc1 (furan) + C=CS
Broken: C-C in SC=Cc1ccco1 530.4, H-H in [H][H] (hydrogen) 435.4
Formed: C-H in c1ccoc1 (furan) 501.7, C-H in C=CS 465.5
ΔH = 965.8 - 967.2 = -1.4 kJ/mol

CC(=O)CC=C[N+](=O)[O-] + [H][H] (hydrogen) -> O=[NH+][O-] + C=CCC(C)=O
Broken: N-C in CC(=O)CC=C[N+](=O)[O-] 299.0, H-H in [H][H] (hydrogen) 435.4
Formed: N-H in O=[NH+][O-] 294.5, C-H in C=CCC(C)=O 463.9
ΔH = 734.4 - 758.4 = -24.0 kJ/mol